## Electron affinities of radicals (computed, isolated molecules, 298.15 K, from a machine-learned potential, ±0.5 kcal/mol)

radical	anion	electron affinity (kcal/mol)
C#Cc1cnc(NC([CH2])=O)cn1	C#Cc1cnc(NC([CH2-])=O)cn1	55.4
[C]#Cc1cnc(N(C)C)cn1	[C-]#Cc1cnc(N(C)C)cn1	72.6
C#Cc1cnc([O])cn1	C#Cc1cnc([O-])cn1	74.6
C#Cc1cnc([N]C(C)=O)cn1	C#Cc1cnc([N-]C(C)=O)cn1	76.1
[C]#Cc1cnc(O)cn1	[C-]#Cc1cnc(O)cn1	79.7
[C]#Cc1cnc(NC(C)=O)cn1	[C-]#Cc1cnc(NC(C)=O)cn1	81.3